Relaxed molecules: calculated positions (bohr); atoms in the order of the SMILES, hydrogens last

## C=C/C=C(\C1CC1)[S@@](C)=O

22
C=C/C=C(\C1CC1)[S@@](C)=O
C 3.324 -1.624 5.633
C 2.520 -0.600 3.464
C 0.160 -1.335 2.275
C -0.695 -0.407 0.077
C 0.529 1.533 -1.534
C 1.092 4.123 -0.501
C -0.967 3.797 -2.419
S -3.691 -1.564 -0.984
C -2.522 -3.027 -3.827
O -4.470 -3.642 0.720
H 2.222 -3.052 6.596
H 5.095 -1.065 6.480
H 3.657 0.816 2.525
H -0.993 -2.754 3.206
H 1.887 0.804 -2.881
H 2.826 5.019 -1.092
H 0.533 4.487 1.426
H -0.638 4.472 -4.315
H -2.893 3.961 -1.764
H -1.650 -1.602 -5.025
H -1.178 -4.486 -3.288
H -4.147 -3.852 -4.776

## C#CC[C@@H](C#N)CC(C)(C)C

26
C#CC[C@@H](C#N)CC(C)(C)C
C 4.540 -0.909 5.500
C 4.742 -0.973 3.232
C 4.926 -0.999 0.479
C 2.609 0.274 -0.752
C 3.124 0.544 -3.463
N 3.585 0.690 -5.594
C 0.182 -1.245 -0.275
C -2.322 0.210 -0.455
C -2.633 1.503 -3.016
C -2.493 2.174 1.653
C -4.450 -1.713 -0.105
H 4.391 -0.861 7.499
H 6.643 -0.025 -0.104
H 5.068 -2.941 -0.197
H 2.428 2.168 0.039
H 0.148 -2.838 -1.589
H 0.322 -2.032 1.629
H -4.500 2.367 -3.139
H -2.442 0.157 -4.565
H -1.239 2.993 -3.301
H -2.280 1.292 3.504
H -4.326 3.115 1.597
H -1.051 3.634 1.471
H -4.414 -3.127 -1.604
H -6.285 -0.777 -0.154
H -4.275 -2.685 1.703

## O=C(O)[C@@H](O)NC(F)F

14
O=C(O)[C@@H](O)NC(F)F
O 4.342 -0.991 2.243
C 2.961 -1.178 0.454
O 3.736 -1.497 -1.934
C 0.101 -1.005 0.641
O -0.642 -0.984 3.154
N -0.618 1.339 -0.625
C -3.253 1.729 -0.701
F -3.715 3.999 -1.755
F -4.458 -0.010 -2.204
H 5.560 -1.511 -1.916
H -0.756 -2.666 -0.240
H 0.729 -0.268 4.117
H 0.099 1.423 -2.399
H -4.087 1.622 1.167